Geometry of CC(C)NNCOC(=O)c1nnsc1C=O, C8H12N4O3S, calculated (isolated molecules, Å, at the energy minimum)

Rotational constants (GHz): 1.070, 0.185, 0.165

28
C8H12N4O3S
H 1.77 0.11 1.49
N -4.12 1.07 1.64
H 0.52 -3.70 0.96
C 1.30 -3.64 0.20
C -2.53 1.95 0.37
C -3.56 2.78 -0.01
O -4.61 4.54 -1.17
C -3.59 3.92 -0.97
O -0.79 2.81 -0.99
N 1.13 -1.24 0.12
O -0.35 1.11 0.40
H 2.74 -2.37 -1.74
C 3.17 -2.26 -0.74
H 0.30 -1.41 0.68
H 3.90 -3.05 -0.59
C -1.14 2.01 -0.15
S -4.94 2.31 0.84
H 2.54 -2.28 1.30
C 1.03 1.08 -0.10
N 1.71 0.00 0.48
H 1.50 2.02 0.16
H 0.83 -3.72 -0.78
H -2.64 4.14 -1.47
C 2.08 -2.34 0.30
H 0.98 0.95 -1.18
H 3.68 -1.30 -0.69
H 1.97 -4.49 0.33
N -2.89 1.01 1.29